# Calculated deprotonation enthalpies (isolated molecules, 298.15 K, ±0.5 kcal/mol)

## OCC1=CCCC1

ion formed: atom, deprotonation enthalpy (kcal/mol)
- [O-]CC1=CCCC1: O, 374.7

## OCC1=CCCC1CF

- [O-]CC1=CCCC1CF: O, 368.3

## OCC1=CCCC1F

- [O-]CC1=CCCC1F: O, 371.2

## OCC1=CCCC1c1ccc(F)cc1

- [O-]CC1=CCCC1c1ccc(F)cc1: O, 366.8

## OCC1C=CCC1

- [O-]CC1C=CCC1: O, 375.1

## OCC1CCC=C1c1ccc(F)cc1

- [O-]CC1CCC=C1c1ccc(F)cc1: O, 366.0

## SC1=CCCC1

- [S-]C1=CCCC1: S, 344.7

## SC1CCC=C1C1CC1

- [S-]C1CCC=C1C1CC1: S, 350.1

## SC1CCC=C1c1ccccc1

- [S-]C1CCC=C1c1ccccc1: S, 347.3

## C#CCc1cnn[nH]1

- C#CCc1cnn[n-]1: N, 339.2
- [C-]#CCc1cnn[nH]1: C, 361.7

## C#CCn1ccnn1

- [C-]#CCn1ccnn1: C, 361.5